Computed geometry (isolated molecules, Å, at the energy minimum):

O=C(S)CF, C2H3FOS

Rotational constants (GHz): 5.194, 3.777, 2.218

8
O=C(S)CF C2H3FOS
H -2.565 -0.336 0.314
H 1.675 -0.247 0.614
O -0.619 1.008 1.205
H 1.361 1.014 -0.606
S -1.582 -0.827 -0.449
C -0.380 0.222 0.327
F 1.081 -0.891 -1.200
C 1.028 0.058 -0.206

C/N=C(/Cc1cccs1)S(C)(=O)=O, C8H11NO2S2

Rotational constants (GHz): 1.098, 0.481, 0.407

24
C/N=C(/Cc1cccs1)S(C)(=O)=O C8H11NO2S2
H 2.653 0.507 -1.310
H 1.477 -2.865 -0.337
C -0.536 3.101 1.125
C -1.733 -0.228 -0.215
H -1.261 2.535 -0.898
H -2.134 0.119 -1.166
O 1.208 -1.703 -2.349
S 0.642 -0.581 -1.659
H 0.207 -4.046 -0.636
C -0.342 2.456 2.313
C -1.062 2.240 0.121
H 0.680 -3.703 1.023
H 0.031 2.863 3.238
C -0.596 -1.192 -0.456
C -1.265 0.964 0.567
S -0.800 0.808 2.219
H -0.315 4.145 0.972
N -0.540 -2.292 0.158
C 1.889 0.132 -0.630
H 2.298 -0.639 0.017
O 0.015 0.475 -2.402
H 1.448 0.944 -0.056
C 0.537 -3.259 0.041
H -2.502 -0.780 0.322

CC(=O)CCC(=O)/C=C(\O)[N+](=O)[O-], C7H9NO5

Rotational constants (GHz): 2.048, 0.340, 0.328

22
CC(=O)CCC(=O)/C=C(\O)[N+](=O)[O-] C7H9NO5
C 1.806 -0.303 1.404
O -4.467 -0.589 -1.127
H 3.797 0.194 2.035
O -3.894 -1.670 -2.925
N -3.655 -0.991 -1.946
C -2.237 -0.612 -1.720
H -0.673 0.846 1.626
O 0.361 0.087 -1.278
H -0.391 2.243 0.601
C -1.890 0.081 -0.618
H 1.978 1.448 0.200
C -0.484 0.416 -0.440
H -2.637 0.358 0.104
C 1.393 1.114 1.058
C 3.283 -0.577 1.462
O 0.978 -1.162 1.613
H 3.681 -0.547 0.447
O -1.449 -1.027 -2.672
H -0.544 -0.716 -2.391
H 1.669 1.757 1.897
H 3.465 -1.556 1.893
C -0.092 1.207 0.779

O[C@@H](CC1CC1)[C@H](O)Cl, C6H11ClO2

Rotational constants (GHz): 2.015, 0.905, 0.783

20
O[C@@H](CC1CC1)[C@H](O)Cl C6H11ClO2
Cl 2.033 -1.179 1.109
H 0.413 1.050 1.014
H 0.772 0.519 -2.681
C 0.776 0.919 -1.679
H 0.460 2.894 -0.716
H -1.381 0.529 -1.433
H 0.012 -0.698 2.736
C -0.517 0.918 -0.907
C -0.661 -0.806 0.926
H -1.588 -1.186 0.490
H 1.686 0.750 -1.121
C 0.437 -1.718 0.390
H -0.144 -3.039 1.608
H -1.341 1.192 1.053
C -0.512 0.665 0.578
O -0.792 -1.029 2.321
C 0.040 2.207 -1.435
H -0.458 2.672 -2.272
O 0.193 -3.031 0.703
H 0.573 -1.630 -0.682

O=C(CCO)OCO, C4H8O4

Rotational constants (GHz): 3.863, 1.279, 1.030

16
O=C(CCO)OCO C4H8O4
H -0.464 2.059 0.021
O 0.706 -1.287 2.599
H 0.117 -2.377 0.957
O -1.531 -0.499 1.111
H -0.547 1.828 -2.497
C -0.865 1.178 -0.486
C -0.177 1.044 -1.841
H -0.233 -1.180 2.781
H 1.555 0.583 -1.134
C -0.672 -0.002 0.424
C 0.819 -1.604 1.264
O 0.598 -0.459 0.410
H -1.938 1.312 -0.605
H -0.435 0.082 -2.296
H 1.844 -1.894 1.068
O 1.222 1.216 -1.776